Cube of single atoms of C and O, C17O2, computed

Start (Å):
C 0.07 -0.02 0.04
C 1.14 0.01 -0.03
C 2.46 -0.01 0.00
C 2.80 1.22 0.11
C 2.67 2.42 -0.02
C 1.59 2.62 0.05
C 0.36 2.66 -0.04
C -0.09 1.90 0.04
C 0.02 0.00 1.88
C 1.77 -0.05 2.64
C 2.64 0.46 2.66
C 2.62 1.68 2.79
C 2.43 2.64 2.71
C 1.13 2.51 2.72
C 0.09 2.51 2.60
C 0.01 1.22 2.66
O 2.65 -0.01 1.28
C 2.53 2.54 1.33
O -0.10 2.54 1.42

Relaxed: C17O2
Energy released: 72.9 eV, ±2%


Heart of single atoms of C, C20

Start (Å):
C (-0.09, 1.42, 0.01); C (0.60, 2.68, -0.04); C (1.80, 3.48, -0.11); C (3.29, 3.31, 0.05); C (4.34, 2.48, 0.04); C (4.67, 1.04, -0.09); C (4.25, -0.23, 0.04); C (3.32, -1.26, 0.03); C (2.39, -2.33, 0.07); C (1.22, -3.19, 0.04); C (0.38, -4.32, -0.09); C (-1.31, -3.22, -0.00); C (-2.36, -2.28, 0.02); C (-3.32, -1.44, 0.02); C (-4.14, -0.18, -0.02); C (-4.71, 1.15, -0.03); C (-4.25, 2.44, 0.00); C (-3.27, 3.29, 0.05); C (-1.86, 3.45, 0.01); C (-0.65, 2.72, -0.03)

Relaxed: C20
Energy released: 404 kcal/mol, ±2%

Relaxed positions (Å):
C -0.14 4.02 2.05
C 1.21 3.87 1.97
C 2.31 3.41 1.71
C 3.30 2.60 1.25
C 3.88 1.67 0.72
C 4.14 0.51 0.06
C 3.98 -0.54 -0.55
C 3.40 -1.60 -1.16
C 2.56 -2.38 -1.60
C 1.37 -2.94 -1.93
C 0.17 -3.13 -2.04
C -1.18 -2.97 -1.96
C -2.28 -2.51 -1.71
C -3.27 -1.70 -1.26
C -3.86 -0.76 -0.73
C -4.11 0.39 -0.07
C -3.95 1.45 0.54
C -3.37 2.50 1.15
C -2.53 3.27 1.60
C -1.34 3.83 1.93


House of single atoms of O and Si, Si10O6

Start (Å):
Si -3.57 -0.06 -0.08
Si -1.85 0.06 -0.04
O -0.28 -0.01 -0.02
Si 1.38 0.06 0.04
O 2.98 -0.04 0.10
O 3.55 1.24 -0.02
Si 3.52 2.89 0.02
Si 3.41 4.44 0.03
Si 2.46 5.67 0.00
Si 1.30 6.82 -0.04
O 0.19 8.03 0.05
Si -0.99 7.09 -0.01
O -2.23 6.00 -0.04
O -3.31 4.73 0.08
Si -3.53 3.35 0.02
Si -3.51 1.61 0.12

Relaxed: Si10O6
Energy released: 4815 kJ/mol, ±2%


Spring of single atoms of Na, Na24

Start (Å):
Na 2.11 1.48 0.35
Na 0.62 2.40 0.68
Na -0.91 2.38 1.04
Na -2.15 1.37 1.27
Na -2.53 -0.20 1.65
Na -2.00 -1.69 2.04
Na -0.55 -2.54 2.40
Na 1.08 -2.29 2.65
Na 2.45 -1.14 3.07
Na 2.52 0.45 3.45
Na 1.84 1.85 3.75
Na 0.30 2.50 4.15
Na -1.27 2.16 4.33
Na -2.44 1.03 4.75
Na -2.31 -0.61 5.02
Na -1.56 -2.07 5.46
Na -0.02 -2.58 5.76
Na 1.46 -2.13 6.13
Na 2.40 -0.75 6.46
Na 2.37 0.86 6.83
Na 1.43 2.11 7.25
Na -0.20 2.55 7.65
Na -1.64 1.83 7.85
Na -2.51 0.41 8.19

Relaxed: Na24
Energy released: 6671 kJ/mol, ±2%

Heated to 2200 K, 1.5 ps at each temperature: Na17, Na3, Na2 and 2 Na


Table of single atoms of C, H, N and O, C6H5N5O5

Start (Å):
C (-2.23, -1.42, -0.04); O (-0.10, -1.44, -0.05); H (0.88, -1.45, 0.10); C (2.00, -1.57, -0.05); N (2.17, -0.70, -0.03); O (2.18, 0.49, 0.03); H (2.26, 1.47, -0.05); C (1.11, 1.41, -0.06); N (0.18, 1.39, 0.05); O (-0.99, 1.42, 0.18); H (-1.89, 1.41, -0.06); C (-2.20, 0.63, 0.07); N (-2.22, -0.41, -0.09); O (-2.24, -1.49, -1.20); H (-2.14, -1.43, -2.24); C (-2.23, 1.53, -1.12); N (-2.24, 1.48, -2.23); O (2.30, -1.45, -1.10); H (2.27, -1.54, -2.24); C (2.33, 1.51, -1.15); N (2.15, 1.45, -2.12)

Relaxed: C2HNO, CHNO2, 2 CHN, CNO and HO
Energy released: 1739 kcal/mol, ±2%

Heated to 2200 K, 1.5 ps at each temperature: C4H2N3O4, 2 CHN and HO


Tree of single atoms of Be and O, Be3O9

Start (Å):
O (0.01, 0.05, 0.04); Be (0.01, 1.62, 0.03); O (0.12, 3.29, -0.04); O (0.06, 5.07, -0.05); O (-0.12, 6.74, -0.04); O (0.16, 8.52, -0.05); Be (-3.72, 3.63, -0.05); O (-1.79, 3.04, 0.02); Be (1.86, 3.10, 0.05); O (3.61, 3.60, 0.00); O (-2.50, 6.63, 0.05); O (2.37, 6.67, -0.05)

Relaxed: Be3O6, O2 (oxygen) and O
Energy released: 22.3 eV, ±2%

Relaxed positions (Å):
O (0.89, 2.42, 0.62); Be (-0.47, 3.17, 0.34); O (0.84, 4.01, 0.54); O (0.12, 6.94, 0.13); O (-0.99, 6.45, 0.02); O (0.69, 10.03, -0.10); Be (-3.25, 3.09, -0.13); O (-1.87, 3.11, 0.10); Be (2.09, 3.22, -0.00); O (3.66, 3.27, 0.00); O (-4.71, 3.07, -0.37); O (3.08, 3.19, -1.23)

Heated to 2200 K, 1.5 ps at each temperature: Be3O7 and O2